**Computed tautomers (isolated molecules, 298.15 K, ±0.6 kcal/mol)**

tautomer A,tautomer B,ΔH (A to B) (kcal/mol),ΔG (A to B) (kcal/mol),B at equilibrium (%)
C=Cc1cccc(OC=C(N)O)c1,C=Cc1cccc(OCC(N)=O)c1,-24.3,-24.0,>99
C=Cc1cccc(OCC(=N)O)c1,C=Cc1cccc(OCC(N)=O)c1,-12.6,-12.6,>99